Calculated positions (Å), relaxed molecules. Atoms in no particular order

| atom | x (Å) | y (Å) | z (Å) |
| --- | --- | --- | --- |
| C1 | -0.68 | 0.12 | 0.12 |
| H2 | -2.81 | -1.04 | -3.01 |
| H3 | 2.71 | -0.47 | 0.40 |
| H4 | 3.53 | 3.16 | 0.45 |
| H5 | 0.63 | 0.48 | 2.48 |
| C6 | 0.52 | -0.60 | 0.55 |
| H7 | 1.04 | 3.55 | 0.51 |
| C8 | 2.92 | 2.46 | 1.00 |
| C9 | -1.68 | -0.37 | -0.63 |
| C10 | -2.46 | -1.93 | -2.51 |
| H11 | 0.92 | 2.48 | 1.97 |
| C12 | 1.85 | 0.13 | 0.65 |
| H13 | -3.99 | -1.76 | -0.92 |
| C14 | -1.79 | -1.74 | -1.17 |
| C15 | 1.13 | -0.28 | 1.90 |
| H16 | -2.51 | 0.29 | -0.87 |
| H17 | -3.25 | -3.42 | -1.06 |
| C18 | 1.43 | 2.70 | 1.05 |
| C19 | -3.16 | -2.36 | -1.26 |
| C20 | 1.99 | 1.56 | 0.24 |
| H21 | -0.76 | 1.16 | 0.43 |
| H22 | 0.60 | -1.63 | 0.24 |
| H23 | 3.37 | 2.05 | 1.89 |
| H24 | -2.06 | -2.70 | -3.16 |
| H25 | 1.54 | -1.10 | 2.47 |
| H26 | 1.97 | 1.71 | -0.83 |
| H27 | -0.98 | -2.42 | -0.94 |

Bonds of each atom but hydrogen, with their lengths:
C1: C6 1.46, C9 1.34, H21 1.09
C6: C1 1.46, C12 1.52, C15 1.52, H22 1.08
C8: H4 1.08, C18 1.51, C20 1.50, H23 1.08
C9: C1 1.34, C14 1.48, H16 1.09
C10: H2 1.08, C14 1.51, C19 1.50, H24 1.08
C12: H3 1.08, C6 1.52, C15 1.50, C20 1.49
C14: C9 1.48, C10 1.51, C19 1.51, H27 1.08
C15: H5 1.08, C6 1.52, C12 1.50, H25 1.08
C18: H7 1.08, C8 1.51, H11 1.07, C20 1.51
C19: C10 1.50, H13 1.08, C14 1.51, H17 1.08
C20: C8 1.50, C12 1.49, C18 1.51, H26 1.08

Double bond: C1=C9

C9=C1 Z: C14 and C6 on the same side

SMILES: C(=C/[C@@H]1C[C@@H]1C1CC1)/C1CC1

Atoms in the order of the SMILES: C9, C1, C6, C15, C12, C20, C18, C8, C14, C10, C19

| atom | x (Å) | y (Å) | z (Å) |
| --- | --- | --- | --- |
| H1 | -1.08 | -2.51 | 2.51 |
| C2 | 0.32 | -1.29 | 3.53 |
| C3 | 0.81 | 2.31 | -0.98 |
| H4 | 1.17 | 2.66 | -1.95 |
| H5 | 0.08 | 3.04 | -0.62 |
| H6 | 2.16 | -0.68 | -1.04 |
| C7 | -0.62 | 0.08 | 0.52 |
| H8 | 0.46 | -1.71 | 0.70 |
| H9 | 1.72 | -0.32 | -2.70 |
| H10 | -2.15 | 1.37 | -2.02 |
| H11 | -1.03 | 1.04 | -3.34 |
| C12 | -1.37 | 0.69 | -2.36 |
| H13 | -1.35 | 0.72 | 1.01 |
| C14 | -0.27 | -1.04 | 1.15 |
| H15 | 1.65 | 2.30 | -0.29 |
| C16 | 1.32 | -0.62 | -1.73 |
| Si17 | 0.04 | 0.61 | -1.15 |
| H18 | 0.90 | -1.61 | -1.84 |
| H19 | -1.62 | -0.84 | 2.78 |
| H20 | 0.65 | -0.25 | 3.67 |
| H21 | -1.83 | -0.29 | -2.49 |
| O22 | 0.82 | -2.19 | 4.15 |
| C23 | -0.77 | -1.47 | 2.50 |

Bonds of each atom but hydrogen, with their lengths:
C2: H20 1.10, O22 1.20, C23 1.51
C3: H4 1.09, H5 1.09, H15 1.09, Si17 1.87
C7: H13 1.09, C14 1.33, Si17 1.87
C12: H10 1.09, H11 1.09, Si17 1.86, H21 1.09
C14: C7 1.33, H8 1.09, C23 1.50
C16: H6 1.09, H9 1.09, Si17 1.87, H18 1.08
Si17: C3 1.87, C7 1.87, C12 1.86, C16 1.87
O22: C2 1.20
C23: H1 1.09, C2 1.51, C14 1.50, H19 1.09

Double bonds: C2=O22, C7=C14

C7=C14 E: Si17 and C23 on opposite sides

SMILES: C[Si](C)(C)/C=C/CC=O

Atoms in the order of the SMILES: C3, Si17, C16, C12, C7, C14, C23, C2, O22

| atom | x (Å) | y (Å) | z (Å) |
| --- | --- | --- | --- |
| H1 | -0.71 | -1.30 | -0.82 |
| O2 | 1.22 | -1.31 | 1.75 |
| H3 | -1.06 | 0.97 | -1.83 |
| H4 | 1.05 | -1.04 | -0.73 |
| H5 | -1.37 | 0.08 | 1.50 |
| H6 | 0.66 | 0.95 | 0.69 |
| O7 | -1.39 | 0.71 | 0.77 |
| O8 | 0.06 | -1.68 | 0.97 |
| C9 | -0.26 | 1.37 | -1.20 |
| H10 | -0.49 | 2.41 | -0.98 |
| H11 | 1.67 | -2.16 | 1.79 |
| H12 | 0.68 | 1.33 | -1.76 |
| C13 | -0.16 | 0.57 | 0.08 |
| C14 | 0.10 | -0.90 | -0.22 |

Bonds of each atom but hydrogen, with their lengths:
O2: O8 1.45, H11 0.96
O7: H5 0.96, C13 1.42
O8: O2 1.45, C14 1.42
C9: H3 1.09, H10 1.09, H12 1.09, C13 1.51
C13: H6 1.09, O7 1.42, C9 1.51, C14 1.52
C14: H1 1.08, H4 1.09, O8 1.42, C13 1.52

C13 [C@@H]: H6, O7, C14 clockwise seen from C9

SMILES: C[C@@H](O)COO

Atoms in the order of the SMILES: C9, C13, O7, C14, O8, O2

| atom | x (Å) | y (Å) | z (Å) |
| --- | --- | --- | --- |
| C1 | -1.05 | 2.31 | -1.76 |
| H2 | -0.42 | 1.30 | -3.49 |
| H3 | -2.43 | 3.15 | -0.39 |
| O4 | -0.77 | 0.53 | 1.66 |
| C5 | 0.31 | -2.73 | 0.90 |
| H6 | 0.83 | 0.24 | -0.37 |
| H7 | 0.71 | -0.23 | 2.78 |
| C8 | 2.81 | -0.41 | 0.35 |
| H9 | 2.51 | -0.85 | -1.81 |
| C10 | 0.52 | -1.41 | 1.00 |
| C11 | -1.88 | 0.23 | 0.93 |
| H12 | 3.23 | 0.57 | 0.15 |
| H13 | 2.54 | -2.32 | -0.73 |
| H14 | 0.74 | -3.31 | 0.10 |
| C15 | 2.39 | -1.26 | -0.82 |
| H16 | -0.75 | -1.25 | 2.73 |
| H17 | -3.26 | 0.76 | -0.51 |
| H18 | -0.94 | 2.61 | 0.34 |
| C19 | -1.70 | 2.34 | -0.40 |
| H20 | 3.22 | -0.92 | 1.21 |
| C21 | -0.90 | 1.23 | -2.53 |
| H22 | -0.30 | -3.24 | 1.63 |
| H23 | -1.25 | 0.26 | -2.20 |
| H24 | -2.37 | -0.70 | 1.18 |
| C25 | -2.35 | 1.06 | -0.01 |
| H26 | -0.68 | 3.27 | -2.12 |
| C27 | -0.08 | -0.62 | 2.13 |
| C28 | 1.35 | -0.62 | 0.05 |

Bonds of each atom but hydrogen, with their lengths:
C1: C19 1.51, C21 1.33, H26 1.09
O4: C11 1.36, C27 1.42
C5: C10 1.34, H14 1.08, H22 1.08
C8: H12 1.08, C15 1.51, H20 1.08, C28 1.51
C10: C5 1.34, C27 1.50, C28 1.49
C11: O4 1.36, H24 1.08, C25 1.34
C15: C8 1.51, H9 1.08, H13 1.07, C28 1.50
C19: C1 1.51, H3 1.09, H18 1.09, C25 1.49
C21: C1 1.33, H2 1.08, H23 1.08
C25: C11 1.34, H17 1.08, C19 1.49
C27: O4 1.42, H7 1.09, C10 1.50, H16 1.10
C28: H6 1.09, C8 1.51, C10 1.49, C15 1.50

Double bonds: C1=C21, C5=C10, C11=C25

C25=C11 Z: C19 and O4 on the same side

SMILES: C=CC/C=C\OCC(=C)C1CC1

Atoms in the order of the SMILES: C21, C1, C19, C25, C11, O4, C27, C10, C5, C28, C15, C8

| atom | x (Å) | y (Å) | z (Å) |
| --- | --- | --- | --- |
| H1 | -1.93 | 3.85 | 0.41 |
| O2 | -1.27 | 1.40 | 0.92 |
| C3 | -0.23 | 0.59 | -1.10 |
| C4 | -1.08 | 1.47 | -0.28 |
| C5 | 0.56 | -0.91 | 0.72 |
| H6 | -3.31 | 2.78 | 0.13 |
| C7 | 2.13 | -2.84 | 0.34 |
| H8 | -0.02 | -0.36 | 1.44 |
| C9 | -2.49 | 3.32 | -0.35 |
| C10 | 0.49 | -0.46 | -0.66 |
| H11 | -0.20 | 0.83 | -2.15 |
| O12 | 2.33 | -2.76 | -0.85 |
| O13 | -1.64 | 2.41 | -1.05 |
| H14 | -2.87 | 4.00 | -1.10 |
| H15 | 3.24 | -4.33 | 0.50 |
| H16 | 1.25 | -2.21 | 2.21 |
| H17 | 1.07 | -1.02 | -1.38 |
| O18 | 2.70 | -3.80 | 1.10 |
| C19 | 1.28 | -1.96 | 1.16 |

Bonds of each atom but hydrogen, with their lengths:
O2: C4 1.22
C3: C4 1.47, C10 1.35, H11 1.08
C4: O2 1.22, C3 1.47, O13 1.34
C5: H8 1.08, C10 1.45, C19 1.35
C7: O12 1.21, O18 1.35, C19 1.47
C9: H1 1.08, H6 1.09, O13 1.43, H14 1.08
C10: C3 1.35, C5 1.45, H17 1.08
O12: C7 1.21
O13: C4 1.34, C9 1.43
O18: C7 1.35, H15 0.97
C19: C5 1.35, C7 1.47, H16 1.08

Double bonds: O2=C4, C3=C10, C5=C19, C7=O12

C3=C10 Z: C4 and C5 on the same side
C5=C19 Z: C10 and C7 on the same side

SMILES: COC(=O)/C=C\C=C/C(=O)O

Atoms in the order of the SMILES: C9, O13, C4, O2, C3, C10, C5, C19, C7, O12, O18

| atom | x (Å) | y (Å) | z (Å) |
| --- | --- | --- | --- |
| S1 | 0.07 | 1.88 | -1.58 |
| O2 | 1.30 | 2.59 | -1.77 |
| H3 | -0.21 | 2.57 | 0.55 |
| C4 | 0.24 | 0.28 | -2.32 |
| C5 | -1.35 | -0.41 | 1.07 |
| C6 | -0.11 | 1.54 | 0.18 |
| H7 | 2.06 | 1.46 | 0.59 |
| H8 | -0.83 | -3.10 | 1.07 |
| C9 | -1.36 | 0.77 | 0.45 |
| C10 | -0.11 | -1.11 | 1.55 |
| H11 | -0.21 | -1.28 | 2.63 |
| H12 | 0.92 | -3.00 | 1.26 |
| C13 | 1.12 | -0.27 | 1.34 |
| H14 | 0.15 | -2.36 | -0.20 |
| H15 | 0.35 | 0.47 | -3.39 |
| H16 | 1.13 | -0.20 | -1.93 |
| H17 | -2.28 | -0.93 | 1.24 |
| C18 | 0.04 | -2.48 | 0.88 |
| O19 | -1.17 | 2.45 | -2.04 |
| H20 | -2.28 | 1.21 | 0.11 |
| H21 | 2.05 | -0.68 | 1.71 |
| C22 | 1.13 | 0.91 | 0.72 |
| H23 | -0.65 | -0.30 | -2.12 |

Bonds of each atom but hydrogen, with their lengths:
S1: O2 1.43, C4 1.77, C6 1.80, O19 1.44
O2: S1 1.43
C4: S1 1.77, H15 1.09, H16 1.08, H23 1.08
C5: C9 1.33, C10 1.50, H17 1.08
C6: S1 1.80, H3 1.10, C9 1.49, C22 1.49
C9: C5 1.33, C6 1.49, H20 1.07
C10: C5 1.50, H11 1.10, C13 1.50, C18 1.53
C13: C10 1.50, H21 1.08, C22 1.33
C18: H8 1.09, C10 1.53, H12 1.09, H14 1.09
O19: S1 1.44
C22: C6 1.49, H7 1.09, C13 1.33

Double bonds: S1=O2, S1=O19, C5=C9, C13=C22

C10 [C@@H]: H11, C18, C13 clockwise seen from C5

SMILES: CS(=O)(=O)[C@H]1C=C[C@@H](C)C=C1

Atoms in the order of the SMILES: C4, S1, O19, O2, C6, C9, C5, C10, C18, C13, C22

| atom | x (Å) | y (Å) | z (Å) |
| --- | --- | --- | --- |
| C1 | -1.33 | 1.07 | 2.12 |
| H2 | 2.16 | 1.94 | -2.15 |
| C3 | 0.56 | -0.08 | 0.93 |
| O4 | -0.11 | 0.80 | -2.17 |
| C5 | -0.69 | -1.44 | -0.62 |
| H6 | 2.55 | 1.25 | -0.55 |
| O7 | 1.47 | 0.43 | 1.54 |
| C8 | 0.81 | 0.43 | -1.48 |
| H9 | -1.00 | -1.50 | -1.66 |
| H10 | 1.52 | -1.33 | -0.51 |
| H11 | 2.86 | 0.32 | -2.00 |
| H12 | -2.03 | 0.23 | -0.31 |
| H13 | -2.57 | -1.23 | 0.50 |
| H14 | -0.85 | -0.98 | 2.22 |
| C15 | 2.18 | 1.04 | -1.55 |
| O16 | -2.37 | 1.62 | 1.87 |
| C17 | 0.63 | -0.70 | -0.47 |
| H18 | -0.59 | -2.46 | -0.24 |
| H19 | -0.63 | 1.47 | 2.86 |
| C20 | -0.88 | -0.20 | 1.44 |
| C21 | -1.69 | -0.65 | 0.23 |

Bonds of each atom but hydrogen, with their lengths:
C1: O16 1.20, H19 1.09, C20 1.51
C3: O7 1.21, C17 1.53, C20 1.53
O4: C8 1.21
C5: H9 1.09, C17 1.52, H18 1.09, C21 1.53
O7: C3 1.21
C8: O4 1.21, C15 1.50, C17 1.53
C15: H2 1.08, H6 1.09, C8 1.50, H11 1.09
O16: C1 1.20
C17: C3 1.53, C5 1.52, C8 1.53, H10 1.09
C20: C1 1.51, C3 1.53, H14 1.10, C21 1.52
C21: C5 1.53, H12 1.09, H13 1.09, C20 1.52

Double bonds: C1=O16, C3=O7, O4=C8

C20 [C@H]: H14, C1, C3 anticlockwise seen from C21

SMILES: CC(=O)[C@@H]1CC[C@H](C=O)C1=O

Atoms in the order of the SMILES: C15, C8, O4, C17, C5, C21, C20, C1, O16, C3, O7

| atom | x (Å) | y (Å) | z (Å) |
| --- | --- | --- | --- |
| H1 | -1.45 | 0.06 | -0.36 |
| C2 | 0.55 | 0.70 | -0.45 |
| H3 | 3.00 | 0.86 | 0.57 |
| H4 | 1.24 | 1.40 | -0.90 |
| H5 | -1.14 | 0.30 | -3.49 |
| C6 | -2.35 | 2.58 | -1.19 |
| C7 | 2.37 | -1.88 | 2.44 |
| H8 | -2.69 | 0.25 | -2.65 |
| H9 | -0.48 | 2.31 | -2.20 |
| H10 | 0.90 | -3.89 | 3.30 |
| H11 | -3.18 | 1.98 | -0.81 |
| H12 | -1.94 | 3.16 | -0.36 |
| C13 | -1.89 | 0.91 | -3.00 |
| C14 | 1.15 | -0.21 | 0.54 |
| H15 | -2.32 | 1.59 | -3.74 |
| H16 | 2.83 | -2.53 | 3.17 |
| C17 | -1.29 | 1.68 | -1.83 |
| C18 | 2.46 | 0.02 | 0.97 |
| H19 | 4.08 | -0.59 | 2.23 |
| H20 | -2.76 | 3.28 | -1.93 |
| C21 | 0.34 | -3.30 | 2.56 |
| H22 | -0.54 | -1.55 | 0.75 |
| O23 | -0.78 | -3.61 | 2.24 |
| C24 | 0.47 | -1.31 | 1.06 |
| C25 | 3.07 | -0.80 | 1.91 |
| C26 | 1.07 | -2.13 | 2.01 |
| C27 | -0.73 | 0.74 | -0.82 |

Bonds of each atom but hydrogen, with their lengths:
C2: H4 1.08, C14 1.47, C27 1.33
C6: H11 1.09, H12 1.09, C17 1.53, H20 1.10
C7: H16 1.08, C25 1.39, C26 1.39
C13: H5 1.08, H8 1.09, H15 1.09, C17 1.52
C14: C2 1.47, C18 1.40, C24 1.39
C17: C6 1.53, H9 1.09, C13 1.52, C27 1.49
C18: H3 1.08, C14 1.40, C25 1.39
C21: H10 1.10, O23 1.21, C26 1.48
O23: C21 1.21
C24: C14 1.39, H22 1.08, C26 1.39
C25: C7 1.39, C18 1.39, H19 1.08
C26: C7 1.39, C21 1.48, C24 1.39
C27: H1 1.09, C2 1.33, C17 1.49

Double bonds: C2=C27, C21=O23
Aromatic bonds: C7:C25, C7:C26, C14:C18, C14:C24, C18:C25, C24:C26

C27=C2 E: C17 and C14 on opposite sides

SMILES: CC(C)/C=C/c1cccc(C=O)c1

Atoms in the order of the SMILES: C6, C17, C13, C27, C2, C14, C18, C25, C7, C26, C21, O23, C24